# Bond dissociation enthalpies, computed (gas phase, 298.15 K, ±0.4 kcal/mol)

## C=CCC(C)CC

bond: radicals formed | bond dissociation enthalpy (kcal/mol)
C-C: [CH]=C (vinyl radical) + [CH2]C(C)CC | 100.5
C-C: [CH2]C=C (allyl radical) + C[CH]CC | 73.0
C-C: C=CC[CH]CC + [CH3] (methyl radical) | 88.5
C-C: C=CC[CH]C + [CH2]C (ethyl radical) | 87.3
C-C: [CH2]C(C)CC=C + [CH3] (methyl radical) | 89.2
C-H: [CH]=CCC(C)CC + [H] (hydrogen atom) | 111.1
C-H: C=[C]CC(C)CC + [H] (hydrogen atom) | 107.6
C-H: C=C[CH]C(C)CC + [H] (hydrogen atom) | 85.1
C-H: C=CC[C](C)CC + [H] (hydrogen atom) | 97.3
C-H: [CH2]C(CC)CC=C + [H] (hydrogen atom) | 101.6
C-H: C=CCC(C)[CH]C + [H] (hydrogen atom) | 98.8
C-H: [CH2]CC(C)CC=C + [H] (hydrogen atom) | 101.2

## CC#CC(C)CC

C-C: [CH3] (methyl radical) + [C]#CC(C)CC | 124.9
C-C: [C]#CC + C[CH]CC | 123.0
C-C: CC#C[CH]CC + [CH3] (methyl radical) | 78.3
C-C: CC#C[CH]C + [CH2]C (ethyl radical) | 77.1
C-C: [CH2]C(C)C#CC + [CH3] (methyl radical) | 91.0
C-H: [CH2]C#CC(C)CC + [H] (hydrogen atom) | 90.7
C-H: CC#C[C](C)CC + [H] (hydrogen atom) | 86.8
C-H: [CH2]C(C#CC)CC + [H] (hydrogen atom) | 102.5
C-H: CC#CC(C)[CH]C + [H] (hydrogen atom) | 100.0
C-H: [CH2]CC(C)C#CC + [H] (hydrogen atom) | 101.8

## CCC(C)Br

C-C: [CH3] (methyl radical) + [CH2]C(C)Br | 87.9
C-C: [CH2]C (ethyl radical) + C[CH]Br | 88.8
C-C: CC[CH]Br + [CH3] (methyl radical) | 89.8
C-Br: C[CH]CC + [Br] (bromine atom) | 71.7
C-H: [CH2]CC(C)Br + [H] (hydrogen atom) | 101.8
C-H: C[CH]C(C)Br + [H] (hydrogen atom) | 95.8
C-H: CC[C](C)Br + [H] (hydrogen atom) | 97.5
C-H: [CH2]C(Br)CC + [H] (hydrogen atom) | 99.8

## CCC(C)C#N

C-C: [CH3] (methyl radical) + [CH2]C(C)C#N | 91.6
C-C: [CH2]C (ethyl radical) + C[CH]C#N | 81.3
C-C: CC[CH]C#N + [CH3] (methyl radical) | 82.1
C-C: C[CH]CC + [C]#N | 120.0
C-H: [CH2]CC(C)C#N + [H] (hydrogen atom) | 101.9
C-H: C[CH]C(C)C#N + [H] (hydrogen atom) | 100.2
C-H: CC[C](C)C#N + [H] (hydrogen atom) | 90.1
C-H: [CH2]C(C#N)CC + [H] (hydrogen atom) | 103.1

## CCC(C)C(=O)O

C-C: [CH3] (methyl radical) + [CH2]C(C)C(=O)O | 90.2
C-C: [CH2]C (ethyl radical) + C[CH]C(=O)O | 81.4
C-C: CC[CH]C(=O)O + [CH3] (methyl radical) | 83.1
C-C: C[CH]CC + O=[C]O | 91.4
C-O: CCC(C)[C]=O + [OH] (hydroxyl radical) | 109.3
C-H: [CH2]CC(C)C(=O)O + [H] (hydrogen atom) | 101.7
C-H: C[CH]C(C)C(=O)O + [H] (hydrogen atom) | 99.6
C-H: CC[C](C)C(=O)O + [H] (hydrogen atom) | 90.4
C-H: [CH2]C(CC)C(=O)O + [H] (hydrogen atom) | 102.1
O-H: CCC(C)C([O])=O + [H] (hydrogen atom) | 109.3

## CCC(C)C(C)=O

C-C: [CH3] (methyl radical) + [CH2]C(C)C(C)=O | 90.3
C-C: [CH2]C (ethyl radical) + C[CH]C(C)=O | 79.1
C-C: CC[CH]C(C)=O + [CH3] (methyl radical) | 80.8
C-C: C[CH]CC + C[C]=O (acetyl radical) | 81.7
C-C: CCC(C)[C]=O + [CH3] (methyl radical) | 84.1
C-H: [CH2]CC(C)C(C)=O + [H] (hydrogen atom) | 101.5
C-H: C[CH]C(C)C(C)=O + [H] (hydrogen atom) | 98.4
C-H: CC[C](C)C(C)=O + [H] (hydrogen atom) | 88.6
C-H: [CH2]C(CC)C(C)=O + [H] (hydrogen atom) | 101.2
C-H: [CH2]C(=O)C(C)CC + [H] (hydrogen atom) | 96.1

## CCC(C)C(C)C

C-C: [CH3] (methyl radical) + [CH2]C(C)C(C)C | 88.5
C-C: [CH2]C (ethyl radical) + C[CH]C(C)C | 85.5
C-C: CC[CH]C(C)C + [CH3] (methyl radical) | 86.9
C-C: C[CH]CC + C[CH]C (isopropyl radical) | 84.0
C-C: C[CH]C(C)CC + [CH3] (methyl radical) | 86.6
C-H: [CH2]CC(C)C(C)C + [H] (hydrogen atom) | 101.1
C-H: C[CH]C(C)C(C)C + [H] (hydrogen atom) | 97.9
C-H: CC[C](C)C(C)C + [H] (hydrogen atom) | 96.6
C-H: [CH2]C(CC)C(C)C + [H] (hydrogen atom) | 100.7
C-H: CCC(C)[C](C)C + [H] (hydrogen atom) | 95.6
C-H: [CH2]C(C)C(C)CC + [H] (hydrogen atom) | 101.1

## CCC(C)C(N)=O

C-C: [CH3] (methyl radical) + [CH2]C(C)C(N)=O | 90.6
C-C: [CH2]C (ethyl radical) + C[CH]C(N)=O | 82.3
C-C: CC[CH]C(N)=O + [CH3] (methyl radical) | 83.8
C-C: C[CH]CC + N[C]=O | 86.0
C-N: CCC(C)[C]=O + [NH2] (amino radical) | 98.8
C-H: [CH2]CC(C)C(N)=O + [H] (hydrogen atom) | 101.8
C-H: C[CH]C(C)C(N)=O + [H] (hydrogen atom) | 99.3
C-H: CC[C](C)C(N)=O + [H] (hydrogen atom) | 92.1
C-H: [CH2]C(CC)C(N)=O + [H] (hydrogen atom) | 102.1
N-H: CCC(C)C([NH])=O + [H] (hydrogen atom) | 112.1